**Calculated enthalpies of isomers (isolated molecules, 298.15 K, machine-learned potential, ±0.3 kcal/mol)**

**C11H14N2O2S2**

isomer,ΔH relative to the lowest isomer listed (kcal/mol)
CC(=O)N[C@@](O)(c1ccns1)[C@@H]1[C@H]2CCS[C@H]21,0.0
CC(=O)N[C@@](O)(c1ccns1)[C@@H]1[C@@H]2CCS[C@@H]21,4.6

**C20H29NO2S**

isomer,ΔH relative to the lowest isomer listed (kcal/mol)
O=S(=O)(c1ccccc1)[C@@H]1CC[C@@H]2CC[C@@H]3CCCC[C@H]3N[C@H]2C1,0.0
O=S(=O)(c1ccccc1)[C@@H]1CC[C@@H]2CC[C@H]3CCCC[C@@H]3N[C@@H]2C1,2.1
O=S(=O)(c1ccccc1)[C@@H]1CC[C@@H]2CC[C@@H]3CCCC[C@@H]3N[C@H]2C1,5.6
O=S(=O)(c1ccccc1)[C@@H]1CC[C@@H]2CC[C@@H]3CCCC[C@@H]3N[C@@H]2C1,5.6